## Tautomers (computed, gas phase, 298.15 K, machine-learned potential, ±2 kJ/mol)

tautomer A: tautomer B; ΔH (A to B) (kJ/mol); ΔG (A to B) (kJ/mol)
O=C(O)C1CCN(Cc2ccccc2)C(=O)C1: O=C1CC(=C(O)O)CCN1Cc1ccccc1; 104.5; 100.4
O=C(O)C1CCN(Cc2ccccc2)C(=O)C1: OC1=CC(=C(O)O)CCN1Cc1ccccc1; 187.2; 185.2
O=C(O)C1CCN(Cc2ccccc2)C(=O)C1: O=C(O)C1C=C(O)N(Cc2ccccc2)CC1; 100.9; 100.2
O=C(O)C1CCN(F)C(=O)C1: O=C(O)C1C=C(O)N(F)CC1; 57.1; 57.3
O=C(O)C1CCN(F)C(=O)C1: O=C1CC(=C(O)O)CCN1F; 101.8; 98.9
O=C(O)C1CCN(F)C(=O)C1: OC1=CC(=C(O)O)CCN1F; 140.3; 138.1
O=C(O)C1CCN(O)C(=O)C1: O=C1CC(=C(O)O)CCN1O; 102.5; 99.5
O=C(O)C1CCN(O)C(=O)C1: O=C(O)C1C=C(O)N(O)CC1; 88.7; 90.1
O=C(O)C1CCN(O)C(=O)C1: OC1=CC(=C(O)O)CCN1O; 175.5; 174.6
O=C(O)C1CCN(S)C(=O)C1: OC1=CC(=C(O)O)CCN1S; 157.9; 159.4
O=C(O)C1CCN(S)C(=O)C1: O=C(O)C1C=C(O)N(S)CC1; 70.1; 73.3
O=C(O)C1CCN(S)C(=O)C1: O=C1CC(=C(O)O)CCN1S; 102.4; 100.2
O=C(O)C1CCN([N+](=O)[O-])C(=O)C1: O=[N+]([O-])N1CCC(=C(O)O)C=C1O; 128.8; 129.3
O=C(O)C1CCN([N+](=O)[O-])C(=O)C1: O=C1CC(=C(O)O)CCN1[N+](=O)[O-]; 102.1; 99.4
O=C(O)C1CCN([N+](=O)[O-])C(=O)C1: O=C(O)C1C=C(O)N([N+](=O)[O-])CC1; 50.6; 53.0
O=C(O)C1CCN(c2ccccc2)C(=O)C1: O=C(O)C1C=C(O)N(c2ccccc2)CC1; 77.4; 78.4
O=C(O)C1CCN(c2ccccc2)C(=O)C1: O=C1CC(=C(O)O)CCN1c1ccccc1; 103.1; 100.8
O=C(O)C1CCN(c2ccccc2)C(=O)C1: OC1=CC(=C(O)O)CCN1c1ccccc1; 165.1; 164.1
O=C(O)N1CCC(Cc2ccccc2)CC1=O: O=C(O)N1CCC(Cc2ccccc2)C=C1O; 79.6; 78.8
O=C(O)N1CCC(S)CC1=O: O=C(O)N1CCC(S)C=C1O; 71.3; 71.9